**Isomers (calculated, gas phase, 298.15 K, ±0.2 kcal/mol)**

C8H12O2

| isomer | relative enthalpy (kcal/mol) |
| --- | --- |
| O=C(O)C/C=C\CC1CC1 | 1.2 |
| O=C(O)C/C=C/CC1CC1 | 0.0 |

C9H13ClO2Si

| isomer | relative enthalpy (kcal/mol) |
| --- | --- |
| O[C@H](Cc1ccc(Cl)cc1)[C@@H](O)[SiH3] | 0.1 |
| O[C@@H]([SiH3])[C@@H](O)Cc1ccc(Cl)cc1 | 0.0 |